## Geometry and vibrations (calculated, isolated molecules, Å, at the energy minimum)

### O=C(O[C@H](Cl)[C@@H](S)CO)[C@H]1CC[C@H](C(=O)c2cnon2)C1, C12H15ClN2O5S

Frequencies (harmonic, cm-1): 10, 15, 30, 39, 53, 57, 62, 88, 110, 126, 134, 161, 187, 189, 216, 250, 271, 280, 294, 317, 324, 332, 370, 414, 434, 487, 501, 564, 614, 640, 642, 655, 683, 705, 737, 758, 782, 812, 861, 863, 871, 894, 904, 918, 928, 935, 938, 967, 980, 1005, 1011, 1024, 1052, 1065, 1086, 1099, 1104, 1106, 1148, 1162, 1182, 1196, 1206, 1213, 1219, 1273, 1274, 1300, 1303, 1313, 1320, 1339, 1360, 1374, 1385, 1388, 1404, 1434, 1456, 1466, 1487, 1493, 1508, 1518, 1584, 1747, 1818, 2696, 3030, 3064, 3065, 3069, 3090, 3092, 3104, 3120, 3120, 3133, 3137, 3150, 3286, 3788
Zero-point energy: 7.424 eV
Entropy at 298.15 K (vibrations below 60 cm^-1 counted as 60): 638.2 J/(mol K)
Rotational constants (GHz): 0.643, 0.093, 0.091

36
O=C(O[C@H](Cl)[C@@H](S)CO)[C@H]1CC[C@H](C(=O)c2cnon2)C1 C12H15ClN2O5S
O -2.075 1.087 1.172
C -1.495 0.247 0.545
O -1.778 -1.089 0.651
C -2.713 -1.440 1.640
Cl -1.868 -1.595 3.216
C -3.360 -2.755 1.255
S -4.455 -2.507 -0.177
C -2.374 -3.893 1.007
O -3.044 -5.113 0.792
C -0.343 0.456 -0.393
C -0.221 1.921 -0.840
C 0.879 2.509 0.040
C 1.878 1.343 0.179
C 2.683 1.232 -1.090
O 2.452 0.429 -1.970
C 3.797 2.197 -1.288
C 4.638 2.344 -2.424
N 5.488 3.300 -2.197
O 5.196 3.758 -0.932
N 4.158 3.073 -0.389
C 0.974 0.125 0.374
H -3.441 -0.646 1.772
H -4.033 -3.044 2.063
H -3.484 -2.144 -1.024
H -1.754 -4.031 1.890
H -1.724 -3.634 0.167
H -3.645 -4.982 0.052
H -0.460 -0.220 -1.238
H 0.078 1.949 -1.887
H -1.162 2.456 -0.739
H 1.327 3.415 -0.365
H 0.485 2.742 1.030
H 2.562 1.507 1.011
H 4.634 1.796 -3.348
H 0.773 0.001 1.439
H 1.427 -0.793 0.008

### O=C(OC(F)(F)F)[C@]1(NO)CS[C@H]2CC[C@@H](C(F)(F)F)C[C@@]2(Br)C1, C12H14BrF6NO3S

Frequencies (harmonic, cm-1): 24, 32, 36, 52, 55, 98, 103, 109, 123, 135, 153, 156, 175, 196, 212, 225, 239, 252, 279, 306, 331, 340, 352, 358, 375, 389, 409, 417, 422, 444, 463, 486, 544, 559, 567, 577, 590, 625, 636, 685, 689, 724, 759, 768, 784, 804, 843, 854, 864, 884, 891, 910, 928, 937, 958, 980, 996, 1051, 1082, 1100, 1104, 1121, 1139, 1146, 1166, 1175, 1198, 1201, 1226, 1238, 1254, 1259, 1273, 1281, 1294, 1295, 1306, 1314, 1328, 1354, 1357, 1372, 1376, 1390, 1395, 1396, 1435, 1462, 1469, 1481, 1492, 1506, 1528, 1856, 3049, 3051, 3056, 3058, 3068, 3075, 3076, 3101, 3111, 3112, 3122, 3139, 3496, 3816
Zero-point energy: 7.430 eV
Entropy at 298.15 K (vibrations below 60 cm^-1 counted as 60): 662.3 J/(mol K)
Rotational constants (GHz): 0.320, 0.103, 0.093

38
O=C(OC(F)(F)F)[C@]1(NO)CS[C@H]2CC[C@@H](C(F)(F)F)C[C@@]2(Br)C1 C12H14BrF6NO3S
O -2.877 1.660 2.266
C -1.807 1.145 2.304
O -0.923 1.305 3.359
C -1.299 2.122 4.396
F -2.379 1.673 5.009
F -0.295 2.124 5.253
F -1.516 3.361 3.993
C -1.167 0.263 1.234
N -2.231 -0.046 0.285
O -3.221 -0.823 0.979
C -0.539 -0.990 1.864
S 0.263 -1.990 0.602
C 1.530 -0.778 0.108
C 2.460 -1.442 -0.905
C 1.783 -1.678 -2.251
C 1.232 -0.367 -2.805
C 0.563 -0.582 -4.141
F 0.099 0.565 -4.652
F -0.477 -1.424 -4.059
F 1.414 -1.097 -5.037
C 0.254 0.276 -1.825
C 0.860 0.483 -0.440
Br 2.308 1.841 -0.654
C -0.090 1.147 0.566
H -1.854 -0.726 -0.366
H -3.940 -0.191 1.072
H 0.186 -0.723 2.631
H -1.317 -1.607 2.309
H 2.087 -0.518 1.010
H 3.329 -0.798 -1.040
H 2.815 -2.386 -0.491
H 2.501 -2.105 -2.950
H 0.967 -2.395 -2.143
H 2.056 0.323 -2.999
H -0.106 1.232 -2.202
H -0.609 -0.384 -1.732
H -0.584 1.990 0.081
H 0.526 1.543 1.373